Proton affinities, computed (isolated molecules, 298.15 K, machine-learned potential, ±0.02 eV)

**COCNC(=O)COC(C)=O**

ion formed	atom	proton affinity (eV)
COCNC(=[OH+])COC(C)=O	O	9.293

**CC(=O)c1ccc2cccc(C=O)c2c1**

ion formed	atom	proton affinity (eV)
CC(=[OH+])c1ccc2cccc(C=O)c2c1	O	9.035
CC(=O)c1ccc2cccc(C=[OH+])c2c1	O	8.805